Tautomeric equilibria, computed (gas phase, 298.15 K, ±1.5 to 4 kJ/mol)

tautomer A: tautomer B; ΔH (A to B) (kJ/mol); ΔG (A to B) (kJ/mol)
- CNc1onnc1F: CN=c1o[nH]nc1F; 58.3; 58.3
- COB(Nc1nc(C(N)=O)c(F)n1C(=O)F)O[Si](C)(C)C: COB(N=c1[nH]c(C(N)=O)c(F)n1C(=O)F)O[Si](C)(C)C; 38.5; 37.5
- COB(Nc1nc(C(N)=O)c(F)n1C(=O)F)O[Si](C)(C)C: COB(N=c1[nH]c(C(=N)O)c(F)n1C(=O)F)O[Si](C)(C)C; 95.6; 97.1
- COB(Nc1nc(C(N)=O)c(F)n1C(=O)F)O[Si](C)(C)C: COB(Nc1nc(C(=N)O)c(F)n1C(=O)F)O[Si](C)(C)C; 64.5; 66.8
- COB(O)C(=C[Si](C)(C)CBr)c1nnn(C(=NO)SC)n1: COB(O)C(=C[Si](C)(C)CBr)c1nnn(C(N=O)SC)n1; 85.8; 84.4
- COB(O)C(C(=O)c1ncc(Cl)nn1)c1ccncn1: COB(O)C(C(=O)c1ncc(Cl)nn1)=C1C=CNC=N1; 86.9; 86.8
- COB(O)C(C(=O)c1ncc(Cl)nn1)c1ccncn1: COB(O)C(C(=O)c1ncc(Cl)nn1)=C1C=CN=CN1; 12.6; 14.8
- COB(O)C(C(=O)c1ncc(Cl)nn1)c1ccncn1: COB(O)C(=C(O)c1ncc(Cl)nn1)c1ccncn1; 34.3; 35.9
- COB(O)c1nn[nH]c1NN: COB(O)C1=C(N=N)NNN1; 165.3; 165.4
- COB(O)c1nn[nH]c1NN: COB(O)c1[nH]nnc1NN; 4.2; 2.9
- COB(O)c1nnc(O)o1: COB(O)c1n[nH]c(=O)o1; -53.0; -53.8
- COB(O)c1nnc[nH]1: COB(O)c1ncn[nH]1; -19.8; -19.7
- COB(O)c1nnc[nH]1: COB(O)c1nc[nH]n1; 6.6; 7.3
- COC(=O)C(=Cc1cccnc1)Cc1[nH]nc2cccnc12: COC(=O)C(=Cc1cccnc1)Cc1nnc2ccc[nH]c1-2; 61.8; 62.2
- COC(=O)C(=Cc1cccnc1)Cc1[nH]nc2cccnc12: COC(=O)C(=Cc1cccnc1)Cc1n[nH]c2cccnc12; 4.3; 0.9